# Electron affinities of radicals (calculated, gas phase, 298.15 K, machine-learned potential, ±0.5 kcal/mol)

radical	anion	electron affinity (kcal/mol)
O=C([CH]c1ccccc1)C(=O)C(F)(F)F	O=C([CH-]c1ccccc1)C(=O)C(F)(F)F	66.8
O=C(Cl)C(=O)[CH]Cl	O=C(Cl)C(=O)[CH-]Cl	68.6